Enthalpies of isomers, calculated (gas phase, 298.15 K, machine-learned potential, ±0.018 eV)

**C11H13F3N2O3S**

isomer: enthalpy above the lowest of these (eV)
O=[N+]([O-])[C@H]1C[C@@H](S)[C@H](C#COC(F)(F)F)[C@H]2CNC[C@@H]21: 0.005
O=[N+]([O-])[C@H]1C[C@H](S)[C@H](C#COC(F)(F)F)[C@@H]2CNC[C@H]21: 0.041
O=[N+]([O-])[C@H]1C[C@H](S)[C@H](C#COC(F)(F)F)[C@H]2CNC[C@@H]21: 0.029
O=[N+]([O-])[C@H]1C[C@H](S)[C@@H](C#COC(F)(F)F)[C@@H]2CNC[C@@H]21: 0.000

**C6H11BO5**

O=C(CCO)CCC(=O)B(O)O: 0.000
O=C[C@H]1CC[C@@](O)(B(O)O)OC1: 0.154
O=C(OCB(O)O)OCC1CC1: 0.315
C=CCCOC(=O)OCB(O)O: 0.069